**Reaction energies (computed, isolated molecules, 298.15 K, machine-learned potential, ±0.6 kcal/mol)**

reaction	type	reaction enthalpy (kcal/mol)
SC1CCC(Cl)C1 + ClCl (chlorine) -> SC1CC(Cl)CC1Cl + Cl (hydrogen chloride)	chlorination of a saturated carbon	-30.1
SC1CCC(Cl)C1 + ClCl (chlorine) -> SC1CC(Cl)C(Cl)C1 + Cl (hydrogen chloride)	chlorination of a saturated carbon	-30.5
SC1CCC(S)C1 + ClCl (chlorine) -> SC1CCC(S)C1Cl + Cl (hydrogen chloride)	chlorination of a saturated carbon	-31.4
SC1CCC(S)C1 + ClCl (chlorine) -> SC1CCC(S)(Cl)C1 + Cl (hydrogen chloride)	chlorination of a saturated carbon	-30.3
SC1CCC(c2ccccc2)C1 + ClCl (chlorine) -> SC1CCC(c2cccc(Cl)c2)C1 + Cl (hydrogen chloride)	chlorination of the aromatic ring	-29.8
SC1CCC(c2ccccc2)C1 + ClCl (chlorine) -> SC1CC(Cl)C(c2ccccc2)C1 + Cl (hydrogen chloride)	chlorination of a saturated carbon	-30.6